## Torsional profiles (calculated, isolated molecules, the rest relaxed at each angle, atoms numbered as in the SMILES, hydrogens last, ±0.4 kJ/mol)

### O=CCO[SiH3]

{"c2_c3_o4_si5_angle_degrees": 0, "relative_energy_kj_per_mol": 15}
{"c2_c3_o4_si5_angle_degrees": 30, "relative_energy_kj_per_mol": 12}
{"c2_c3_o4_si5_angle_degrees": 60, "relative_energy_kj_per_mol": 6}
{"c2_c3_o4_si5_angle_degrees": 90, "relative_energy_kj_per_mol": 3}
{"c2_c3_o4_si5_angle_degrees": 120, "relative_energy_kj_per_mol": 3}
{"c2_c3_o4_si5_angle_degrees": 150, "relative_energy_kj_per_mol": 1}
{"c2_c3_o4_si5_angle_degrees": 180, "relative_energy_kj_per_mol": 0}
{"c2_c3_o4_si5_angle_degrees": 210, "relative_energy_kj_per_mol": 1}
{"c2_c3_o4_si5_angle_degrees": 240, "relative_energy_kj_per_mol": 3}
{"c2_c3_o4_si5_angle_degrees": 270, "relative_energy_kj_per_mol": 3}
{"c2_c3_o4_si5_angle_degrees": 300, "relative_energy_kj_per_mol": 6}
{"c2_c3_o4_si5_angle_degrees": 330, "relative_energy_kj_per_mol": 12}

### CC(=O)/C=C(/C)CCl

{"c1_c2_c4_c5_angle_degrees": 0, "relative_energy_kj_per_mol": 10}
{"c1_c2_c4_c5_angle_degrees": 30, "relative_energy_kj_per_mol": 10}
{"c1_c2_c4_c5_angle_degrees": 60, "relative_energy_kj_per_mol": 13}
{"c1_c2_c4_c5_angle_degrees": 90, "relative_energy_kj_per_mol": 14}
{"c1_c2_c4_c5_angle_degrees": 120, "relative_energy_kj_per_mol": 7}
{"c1_c2_c4_c5_angle_degrees": 150, "relative_energy_kj_per_mol": 1}
{"c1_c2_c4_c5_angle_degrees": 180, "relative_energy_kj_per_mol": 0}
{"c1_c2_c4_c5_angle_degrees": 210, "relative_energy_kj_per_mol": 1}
{"c1_c2_c4_c5_angle_degrees": 240, "relative_energy_kj_per_mol": 7}
{"c1_c2_c4_c5_angle_degrees": 270, "relative_energy_kj_per_mol": 14}
{"c1_c2_c4_c5_angle_degrees": 300, "relative_energy_kj_per_mol": 13}
{"c1_c2_c4_c5_angle_degrees": 330, "relative_energy_kj_per_mol": 10}

### OCCF

{"o1_c2_c3_f4_angle_degrees": 0, "relative_energy_kj_per_mol": 27}
{"o1_c2_c3_f4_angle_degrees": 30, "relative_energy_kj_per_mol": 13}
{"o1_c2_c3_f4_angle_degrees": 60, "relative_energy_kj_per_mol": 0}
{"o1_c2_c3_f4_angle_degrees": 90, "relative_energy_kj_per_mol": 7}
{"o1_c2_c3_f4_angle_degrees": 120, "relative_energy_kj_per_mol": 19}
{"o1_c2_c3_f4_angle_degrees": 150, "relative_energy_kj_per_mol": 15}
{"o1_c2_c3_f4_angle_degrees": 180, "relative_energy_kj_per_mol": 9}
{"o1_c2_c3_f4_angle_degrees": 210, "relative_energy_kj_per_mol": 15}
{"o1_c2_c3_f4_angle_degrees": 240, "relative_energy_kj_per_mol": 19}
{"o1_c2_c3_f4_angle_degrees": 270, "relative_energy_kj_per_mol": 7}
{"o1_c2_c3_f4_angle_degrees": 300, "relative_energy_kj_per_mol": 0}
{"o1_c2_c3_f4_angle_degrees": 330, "relative_energy_kj_per_mol": 13}